Conformers (calculated, gas phase, atoms numbered as in the SMILES, hydrogens last, from a machine-learned potential, ±0.1 kcal/mol):

C#CC[C@@H](C=C)O/C=C/SC

conformer: shape, energy above the lowest (kcal/mol)
1: C2-C3-C4-C5 62°; C3-C4-C5-C6 113°; C3-C4-O7-C8 157°; C4-O7-C8-C9 7°; C8-C9-S10-C11 115°, 0.00
2: C2-C3-C4-C5 171°; C3-C4-C5-C6 112°; C3-C4-O7-C8 156°; C4-O7-C8-C9 8°; C8-C9-S10-C11 114°, 0.50
3: C2-C3-C4-C5 66°; C3-C4-C5-C6 -119°; C3-C4-O7-C8 171°; C4-O7-C8-C9 176°; C8-C9-S10-C11 119°, 0.65
4: C2-C3-C4-C5 64°; C3-C4-C5-C6 124°; C3-C4-O7-C8 77°; C4-O7-C8-C9 -166°; C8-C9-S10-C11 117°, 0.99
5: C2-C3-C4-C5 -61°; C3-C4-C5-C6 111°; C3-C4-O7-C8 158°; C4-O7-C8-C9 5°; C8-C9-S10-C11 -116°, 1.03

C#CC[C@@H](C=C)O/C=C\SC

1: C2-C3-C4-C5 62°; C3-C4-C5-C6 112°; C3-C4-O7-C8 159°; C4-O7-C8-C9 154°; C8-C9-S10-C11 -164°, 0.00
2: C2-C3-C4-C5 173°; C3-C4-C5-C6 112°; C3-C4-O7-C8 158°; C4-O7-C8-C9 158°; C8-C9-S10-C11 55°, 0.57
3: C2-C3-C4-C5 65°; C3-C4-C5-C6 123°; C3-C4-O7-C8 76°; C4-O7-C8-C9 -157°; C8-C9-S10-C11 175°, 0.65
4: C2-C3-C4-C5 66°; C3-C4-C5-C6 -117°; C3-C4-O7-C8 171°; C4-O7-C8-C9 -163°; C8-C9-S10-C11 166°, 0.67
5: C2-C3-C4-C5 175°; C3-C4-C5-C6 -119°; C3-C4-O7-C8 165°; C4-O7-C8-C9 160°; C8-C9-S10-C11 -163°, 1.29

C#CC[C@@H](C=C)O/C=C/[N+](=O)[O-]

1: C2-C3-C4-C5 63°; C3-C4-C5-C6 113°; C3-C4-O7-C8 158°; C4-O7-C8-C9 5°; C8-C9-N10-O11 -179°, 0.00
2: C2-C3-C4-C5 176°; C3-C4-C5-C6 -113°; C3-C4-O7-C8 162°; C4-O7-C8-C9 1°; C8-C9-N10-O11 179°, 0.12
3: C2-C3-C4-C5 67°; C3-C4-C5-C6 -121°; C3-C4-O7-C8 170°; C4-O7-C8-C9 -179°; C8-C9-N10-O11 -1°, 0.38
4: C2-C3-C4-C5 69°; C3-C4-C5-C6 124°; C3-C4-O7-C8 80°; C4-O7-C8-C9 0°; C8-C9-N10-O11 0°, 0.57
5: C2-C3-C4-C5 176°; C3-C4-C5-C6 -123°; C3-C4-O7-C8 166°; C4-O7-C8-C9 178°; C8-C9-N10-O11 179°, 0.67

C#CC[C@@H](C=C)O/C=C\[N+](=O)[O-]

1: C2-C3-C4-C5 62°; C3-C4-C5-C6 111°; C3-C4-O7-C8 160°; C4-O7-C8-C9 174°; C8-C9-N10-O11 -5°, 0.00
2: C2-C3-C4-C5 65°; C3-C4-C5-C6 -121°; C3-C4-O7-C8 170°; C4-O7-C8-C9 179°; C8-C9-N10-O11 0°, 0.07
3: C2-C3-C4-C5 175°; C3-C4-C5-C6 117°; C3-C4-O7-C8 94°; C4-O7-C8-C9 179°; C8-C9-N10-O11 176°, 0.12
4: C2-C3-C4-C5 171°; C3-C4-C5-C6 112°; C3-C4-O7-C8 147°; C4-O7-C8-C9 165°; C8-C9-N10-O11 -15°, 0.47

C#CC[C@@H](C=C)O/C=C/c1ccccc1

1: C2-C3-C4-C5 67°; C3-C4-C5-C6 -105°; C3-C4-O7-C8 162°; C4-O7-C8-C9 3°; C8-C9-C10-C11 -154°, 0.00
2: C2-C3-C4-C5 68°; C3-C4-C5-C6 122°; C3-C4-O7-C8 78°; C4-O7-C8-C9 2°; C8-C9-C10-C11 25°, 0.17
3: C2-C3-C4-C5 62°; C3-C4-C5-C6 115°; C3-C4-O7-C8 161°; C4-O7-C8-C9 169°; C8-C9-C10-C11 160°, 0.25
4: C2-C3-C4-C5 65°; C3-C4-C5-C6 125°; C3-C4-O7-C8 77°; C4-O7-C8-C9 -153°; C8-C9-C10-C11 24°, 0.63
5: C2-C3-C4-C5 -61°; C3-C4-C5-C6 113°; C3-C4-O7-C8 156°; C4-O7-C8-C9 8°; C8-C9-C10-C11 25°, 1.10

C#CC/C=C\O[C@@H](C=C)C(=O)OC

1: C2-C3-C4-C5 -125°; C4-C5-O6-C7 132°; C5-O6-C7-C8 166°; O6-C7-C8-C9 -1°; O6-C7-C10-O11 160°, 0.00
2: C2-C3-C4-C5 -150°; C4-C5-O6-C7 138°; C5-O6-C7-C8 161°; O6-C7-C8-C9 0°; O6-C7-C10-O11 -13°, 1.00
3: C2-C3-C4-C5 121°; C4-C5-O6-C7 -164°; C5-O6-C7-C8 79°; O6-C7-C8-C9 6°; O6-C7-C10-O11 -11°, 1.32
4: C2-C3-C4-C5 119°; C4-C5-O6-C7 157°; C5-O6-C7-C8 174°; O6-C7-C8-C9 -131°; O6-C7-C10-O11 138°, 1.71
5: C2-C3-C4-C5 120°; C4-C5-O6-C7 148°; C5-O6-C7-C8 174°; O6-C7-C8-C9 -133°; O6-C7-C10-O11 141°, 1.72